Geometry and vibrations (calculated, isolated molecules, Å, at the energy minimum)

**CCc1ccc(SC)o1, C7H10OS**

Frequencies (harmonic, cm-1): 40, 70, 107, 130, 156, 199, 273, 290, 372, 421, 480, 637, 646, 705, 723, 789, 805, 861, 950, 955, 976, 993, 1006, 1024, 1081, 1098, 1152, 1215, 1249, 1293, 1351, 1363, 1389, 1417, 1474, 1484, 1492, 1506, 1514, 1551, 1641, 3043, 3046, 3054, 3095, 3124, 3133, 3151, 3155, 3255, 3270
Zero-point energy: 408 kJ/mol
Entropy at 298.15 K (vibrations below 60 cm^-1 counted as 60): 413.5 J/(mol K)
Rotational constants (GHz): 2.796, 0.798, 0.699

19
CCc1ccc(SC)o1
C -1.6189 2.0931 1.2491
C -0.9620 0.8128 1.7606
C 0.1583 0.3595 0.8984
C 1.4893 0.1891 1.1098
C 2.0412 -0.2771 -0.1245
C 1.0082 -0.3485 -1.0049
S 0.9513 -0.7525 -2.6875
C 0.0431 -2.3156 -2.6091
O -0.1542 0.0454 -0.3904
H -2.4464 2.3842 1.8940
H -0.8993 2.9099 1.2227
H -2.0037 1.9492 0.2415
H -0.5646 0.9628 2.7639
H -1.7077 0.0178 1.8273
H 2.0073 0.3700 2.0352
H 3.0635 -0.5301 -0.3417
H 0.6017 -3.0498 -2.0356
H -0.9395 -2.1600 -2.1739
H -0.0676 -2.6603 -3.6348

**CN(C)c1ccc(C#N)o1, C7H8N2O**

Frequencies (harmonic, cm-1): 60, 117, 124, 166, 200, 216, 258, 340, 366, 462, 471, 554, 590, 624, 649, 702, 754, 869, 930, 976, 1019, 1041, 1087, 1130, 1177, 1211, 1236, 1265, 1281, 1368, 1418, 1451, 1471, 1498, 1506, 1510, 1521, 1600, 1645, 2271, 2992, 3000, 3100, 3112, 3144, 3167, 3268, 3286
Zero-point energy: 372 kJ/mol
Entropy at 298.15 K (vibrations below 60 cm^-1 counted as 60): 402.6 J/(mol K)
Rotational constants (GHz): 3.391, 0.818, 0.670

18
CN(C)c1ccc(C#N)o1
C 0.0801 -1.0754 1.9053
N 0.1924 0.2045 1.2210
C 1.3508 0.9907 1.5931
C -0.0875 0.2159 -0.1176
C 0.3933 0.9631 -1.1616
C -0.3702 0.5743 -2.2988
C -1.2388 -0.3805 -1.8766
C -2.2124 -1.1490 -2.5512
N -3.0087 -1.7695 -3.1224
O -1.0732 -0.6124 -0.5307
H 0.8910 -1.7584 1.6292
H 0.1209 -0.8947 2.9763
H -0.8698 -1.5403 1.6654
H 1.2419 2.0049 1.2157
H 1.4067 1.0322 2.6776
H 2.2844 0.5662 1.2057
H 1.1849 1.6873 -1.1241
H -0.2857 0.9411 -3.3062

**CN(C)c1ccc(CN)o1, C7H12N2O**

Frequencies (harmonic, cm-1): 53, 72, 116, 164, 183, 222, 236, 264, 317, 371, 376, 431, 510, 599, 640, 693, 726, 755, 832, 876, 907, 931, 981, 1016, 1033, 1082, 1098, 1128, 1150, 1182, 1215, 1229, 1260, 1279, 1358, 1370, 1392, 1421, 1447, 1471, 1484, 1496, 1505, 1509, 1522, 1637, 1657, 1668, 2975, 2982, 3057, 3093, 3102, 3109, 3139, 3160, 3253, 3277, 3497, 3581
Zero-point energy: 497 kJ/mol
Entropy at 298.15 K (vibrations below 60 cm^-1 counted as 60): 420.4 J/(mol K)
Rotational constants (GHz): 2.792, 0.825, 0.673

22
CN(C)c1ccc(CN)o1
C -2.4764 0.0193 -0.2373
N -1.6100 0.4302 0.8580
C -2.0033 1.6904 1.4537
C -0.2557 0.3564 0.5972
C 0.7957 1.1685 0.8963
C 1.9654 0.4664 0.4429
C 1.5450 -0.6973 -0.1038
C 2.2211 -1.8232 -0.7981
N 1.9660 -1.9256 -2.2369
O 0.1721 -0.7784 -0.0136
H -2.4531 0.7335 -1.0699
H -3.4955 -0.0514 0.1364
H -2.1709 -0.9562 -0.6008
H -3.0574 1.6380 1.7155
H -1.4278 1.8622 2.3605
H -1.8504 2.5384 0.7734
H 0.7506 2.1294 1.3743
H 2.9882 0.7940 0.5122
H 3.2936 -1.7165 -0.6418
H 1.9237 -2.7682 -0.3426
H 0.9756 -2.0618 -2.3935
H 2.2035 -1.0480 -2.6821

**CN(C)c1ccc(N)o1, C6H10N2O**

Frequencies (harmonic, cm-1): 70, 140, 168, 196, 224, 254, 279, 352, 384, 393, 529, 609, 630, 676, 701, 743, 768, 796, 930, 993, 1013, 1028, 1081, 1124, 1128, 1185, 1213, 1229, 1276, 1308, 1371, 1430, 1446, 1471, 1494, 1506, 1508, 1522, 1630, 1661, 1690, 2968, 2979, 3090, 3099, 3138, 3158, 3260, 3276, 3534, 3642
Zero-point energy: 420 kJ/mol
Entropy at 298.15 K (vibrations below 60 cm^-1 counted as 60): 388.4 J/(mol K)
Rotational constants (GHz): 3.786, 1.122, 0.900

19
CN(C)c1ccc(N)o1
C -1.5049 0.1885 1.7195
N -1.0784 0.8025 0.4679
C -2.1879 1.0568 -0.4280
C -0.0312 0.1491 -0.1603
C 0.1933 -0.2674 -1.4313
C 1.5539 -0.7512 -1.4587
C 2.0223 -0.6180 -0.1976
N 3.1858 -1.0061 0.4589
O 1.0757 -0.0685 0.6158
H -2.1912 0.8653 2.2240
H -0.6432 0.0240 2.3583
H -2.0110 -0.7705 1.5505
H -1.8409 1.6262 -1.2876
H -2.6567 0.1295 -0.7846
H -2.9364 1.6418 0.1013
H -0.5018 -0.2285 -2.2498
H 2.0933 -1.1463 -2.3008
H 3.5957 -0.2518 0.9910
H 3.8636 -1.3757 -0.1883

**COC(=O)c1ccc(-c2ccccc2)o1, C12H10O3**

Frequencies (harmonic, cm-1): 22, 57, 73, 88, 124, 156, 176, 209, 290, 295, 324, 405, 422, 426, 495, 546, 612, 626, 682, 694, 700, 772, 776, 811, 815, 856, 894, 934, 939, 954, 990, 1007, 1016, 1032, 1039, 1048, 1090, 1103, 1172, 1174, 1186, 1202, 1226, 1257, 1308, 1319, 1351, 1359, 1400, 1477, 1486, 1496, 1508, 1519, 1578, 1624, 1639, 1659, 1774, 3067, 3149, 3183, 3183, 3189, 3199, 3208, 3214, 3264, 3279
Zero-point energy: 509 kJ/mol
Entropy at 298.15 K (vibrations below 60 cm^-1 counted as 60): 474.5 J/(mol K)
Rotational constants (GHz): 1.554, 0.300, 0.252

25
COC(=O)c1ccc(-c2ccccc2)o1
C -1.1559 3.3187 -3.1634
O -0.9215 2.2884 -2.1970
C -2.0327 1.6684 -1.7835
O -3.1458 1.9295 -2.1710
C -1.7563 0.6243 -0.7973
C -2.6137 -0.2126 -0.1511
C -1.8095 -1.0234 0.6926
C -0.5158 -0.6216 0.4988
C 0.7553 -1.0566 1.0596
C 0.7889 -2.0856 2.0053
C 1.9967 -2.5047 2.5426
C 3.1868 -1.9030 2.1440
C 3.1589 -0.8786 1.2046
C 1.9521 -0.4550 0.6630
O -0.4749 0.3853 -0.4104
H -1.6208 2.9024 -4.0530
H -1.8049 4.0847 -2.7477
H -0.1785 3.7253 -3.3938
H -3.6811 -0.2290 -0.2780
H -2.1427 -1.8019 1.3549
H -0.1314 -2.5575 2.3203
H 2.0101 -3.3011 3.2729
H 4.1274 -2.2305 2.5631
H 4.0794 -0.4068 0.8913
H 1.9298 0.3407 -0.0670

**COC(=O)c1ccc(C(=O)O)o1, C7H6O5**

Frequencies (harmonic, cm-1): 50, 72, 93, 108, 149, 171, 200, 260, 320, 342, 441, 459, 561, 574, 614, 651, 705, 776, 780, 814, 846, 915, 953, 971, 1028, 1033, 1139, 1179, 1186, 1224, 1237, 1269, 1341, 1396, 1412, 1478, 1498, 1507, 1581, 1632, 1780, 1800, 3069, 3153, 3188, 3273, 3284, 3776
Zero-point energy: 337 kJ/mol
Entropy at 298.15 K (vibrations below 60 cm^-1 counted as 60): 437.2 J/(mol K)
Rotational constants (GHz): 2.200, 0.519, 0.421

18
COC(=O)c1ccc(C(=O)O)o1
C 1.9881 2.3916 -1.7265
O 1.2969 1.4478 -0.8981
C 0.2375 0.8861 -1.4803
O -0.1419 1.1185 -2.6013
C -0.4438 -0.0730 -0.5998
C -1.5435 -0.8415 -0.8462
C -1.7729 -1.5835 0.3407
C -0.7939 -1.2046 1.2116
C -0.5487 -1.6474 2.5866
O -1.2346 -2.4653 3.1446
O 0.5110 -1.0462 3.1478
O 0.0263 -0.2828 0.6525
H 2.3462 1.9061 -2.6302
H 1.3252 3.2088 -1.9970
H 2.8157 2.7486 -1.1259
H -2.0992 -0.8563 -1.7662
H -2.5459 -2.3016 0.5459
H 0.5773 -1.4053 4.0416